## Conformers of NC[C@H]1CC[C@@](O)(/C=N/O)C1, computed (gas phase, atoms numbered as in the SMILES, hydrogens last, machine-learned potential, ±0.1 kcal/mol)

conformer	shape	relative energy (kcal/mol)
1	H12-N1-C2-C3 75°; N1-C2-C3-C4 -57°; C5-C6-O7-H21 126°; C5-C6-C8-N9 -123°; C8-N9-O10-H23 -180°; hydrogen bond O7-H···N9 2.05 Å	0.00
2	H12-N1-C2-C3 -64°; N1-C2-C3-C4 -176°; C5-C6-O7-H21 122°; C5-C6-C8-N9 -121°; C8-N9-O10-H23 -180°; hydrogen bond O7-H···N9 2.05 Å	0.27
3	H12-N1-C2-C3 64°; N1-C2-C3-C4 65°; C5-C6-O7-H21 121°; C5-C6-C8-N9 -122°; C8-N9-O10-H23 -180°; hydrogen bond O7-H···N9 2.05 Å	0.38
4	H12-N1-C2-C3 -58°; N1-C2-C3-C4 -179°; C5-C6-O7-H21 118°; C5-C6-C8-N9 -120°; C8-N9-O10-H23 180°; hydrogen bond O7-H···N9 2.05 Å	0.45
5	H12-N1-C2-C3 -64°; N1-C2-C3-C4 67°; C5-C6-O7-H21 119°; C5-C6-C8-N9 -121°; C8-N9-O10-H23 179°; hydrogen bond O7-H···N9 2.05 Å	0.70